Calculated bond lengths and angles (isolated molecules, atoms numbered as in the SMILES, hydrogens last):

**CS(=O)(=O)CO/C=C\c1cccs1**

{"bond": "C1-S2", "length_angstrom": 1.763}
{"bond": "S2=O3", "length_angstrom": 1.433}
{"bond": "S2=O4", "length_angstrom": 1.434}
{"bond": "S2-C5", "length_angstrom": 1.798}
{"bond": "C5-O6", "length_angstrom": 1.397}
{"bond": "O6-C7", "length_angstrom": 1.371}
{"bond": "C7=C8", "length_angstrom": 1.336}
{"bond": "C8-C9", "length_angstrom": 1.449}
{"bond": "C9:C10", "length_angstrom": 1.375}
{"bond": "C10:C11", "length_angstrom": 1.418}
{"bond": "C11:C12", "length_angstrom": 1.366}
{"bond": "C12:S13", "length_angstrom": 1.712}
{"bond": "S13:C9", "length_angstrom": 1.730}

{"angle": "C1-S2-O3", "value_degrees": 109.6}
{"angle": "C1-S2-O4", "value_degrees": 108.2}
{"angle": "C1-S2-C5", "value_degrees": 103.1}
{"angle": "O3-S2-O4", "value_degrees": 120.6}
{"angle": "O3-S2-C5", "value_degrees": 106.4}
{"angle": "O4-S2-C5", "value_degrees": 107.6}
{"angle": "S2-C5-O6", "value_degrees": 112.4}
{"angle": "C5-O6-C7", "value_degrees": 116.5}
{"angle": "O6-C7-C8", "value_degrees": 120.4}
{"angle": "C7-C8-C9", "value_degrees": 127.3}
{"angle": "C8-C9-C10", "value_degrees": 125.3}
{"angle": "C8-C9-S13", "value_degrees": 124.5}
{"angle": "C10-C9-S13", "value_degrees": 110.2}
{"angle": "C9-C10-C11", "value_degrees": 113.4}

**Cn1ccc2c1[C@H]([Si](C)(C)C)[C@H](CN)CC2**

{"bond": "C1-N2", "length_angstrom": 1.445}
{"bond": "N2:C3", "length_angstrom": 1.373}
{"bond": "C3:C4", "length_angstrom": 1.372}
{"bond": "C4:C5", "length_angstrom": 1.422}
{"bond": "C5:C6", "length_angstrom": 1.378}
{"bond": "C6-C7", "length_angstrom": 1.496}
{"bond": "C7-Si8", "length_angstrom": 1.916}
{"bond": "Si8-C9", "length_angstrom": 1.873}
{"bond": "Si8-C10", "length_angstrom": 1.873}
{"bond": "Si8-C11", "length_angstrom": 1.873}
{"bond": "C7-C12", "length_angstrom": 1.548}
{"bond": "C12-C13", "length_angstrom": 1.521}
{"bond": "C13-N14", "length_angstrom": 1.463}
{"bond": "C12-C15", "length_angstrom": 1.531}
{"bond": "C15-C16", "length_angstrom": 1.532}
{"bond": "C6:N2", "length_angstrom": 1.379}
{"bond": "C16-C5", "length_angstrom": 1.497}

{"angle": "C1-N2-C3", "value_degrees": 123.3}
{"angle": "C1-N2-C6", "value_degrees": 127.2}
{"angle": "C3-N2-C6", "value_degrees": 108.9}
{"angle": "N2-C3-C4", "value_degrees": 108.6}
{"angle": "C3-C4-C5", "value_degrees": 107.1}
{"angle": "C4-C5-C6", "value_degrees": 107.4}
{"angle": "C4-C5-C16", "value_degrees": 129.0}
{"angle": "C6-C5-C16", "value_degrees": 123.2}
{"angle": "C5-C6-C7", "value_degrees": 125.6}
{"angle": "C5-C6-N2", "value_degrees": 108.0}
{"angle": "C7-C6-N2", "value_degrees": 126.4}
{"angle": "C6-C7-Si8", "value_degrees": 111.5}
{"angle": "C6-C7-C12", "value_degrees": 106.0}
{"angle": "Si8-C7-C12", "value_degrees": 117.6}

**C#Cc1cccc(CCc2nc3c([nH]2)CCN3)c1S(C)(=O)=O**

{"bond": "C1#C2", "length_angstrom": 1.207}
{"bond": "C2-C3", "length_angstrom": 1.432}
{"bond": "C3:C4", "length_angstrom": 1.396}
{"bond": "C4:C5", "length_angstrom": 1.384}
{"bond": "C5:C6", "length_angstrom": 1.385}
{"bond": "C6:C7", "length_angstrom": 1.399}
{"bond": "C7-C8", "length_angstrom": 1.512}
{"bond": "C8-C9", "length_angstrom": 1.548}
{"bond": "C9-C10", "length_angstrom": 1.488}
{"bond": "C10:N11", "length_angstrom": 1.328}
{"bond": "N11:C12", "length_angstrom": 1.363}
{"bond": "C12:C13", "length_angstrom": 1.355}
{"bond": "C13:N14", "length_angstrom": 1.377}
{"bond": "C13-C15", "length_angstrom": 1.490}
{"bond": "C15-C16", "length_angstrom": 1.556}
{"bond": "C16-N17", "length_angstrom": 1.489}
{"bond": "C7:C18", "length_angstrom": 1.406}
{"bond": "C18-S19", "length_angstrom": 1.782}
{"bond": "S19-C20", "length_angstrom": 1.765}
{"bond": "S19=O21", "length_angstrom": 1.433}
{"bond": "S19=O22", "length_angstrom": 1.440}
{"bond": "C18:C3", "length_angstrom": 1.413}
{"bond": "N14:C10", "length_angstrom": 1.367}
{"bond": "N17-C12", "length_angstrom": 1.408}

{"angle": "C1-C2-C3", "value_degrees": 174.6}
{"angle": "C2-C3-C4", "value_degrees": 116.1}
{"angle": "C2-C3-C18", "value_degrees": 124.3}
{"angle": "C4-C3-C18", "value_degrees": 119.6}
{"angle": "C3-C4-C5", "value_degrees": 120.2}
{"angle": "C4-C5-C6", "value_degrees": 119.7}
{"angle": "C5-C6-C7", "value_degrees": 122.3}
{"angle": "C6-C7-C8", "value_degrees": 116.1}
{"angle": "C6-C7-C18", "value_degrees": 117.5}
{"angle": "C8-C7-C18", "value_degrees": 125.9}
{"angle": "C7-C8-C9", "value_degrees": 111.9}
{"angle": "C8-C9-C10", "value_degrees": 111.7}
{"angle": "C9-C10-N11", "value_degrees": 125.4}
{"angle": "C9-C10-N14", "value_degrees": 121.7}

**CC[C@H]1CCCC[C@H]1OC**

{"bond": "C1-C2", "length_angstrom": 1.522}
{"bond": "C2-C3", "length_angstrom": 1.526}
{"bond": "C3-C4", "length_angstrom": 1.528}
{"bond": "C4-C5", "length_angstrom": 1.525}
{"bond": "C5-C6", "length_angstrom": 1.524}
{"bond": "C6-C7", "length_angstrom": 1.524}
{"bond": "C7-C8", "length_angstrom": 1.527}
{"bond": "C8-O9", "length_angstrom": 1.422}
{"bond": "O9-C10", "length_angstrom": 1.407}
{"bond": "C8-C3", "length_angstrom": 1.527}

{"angle": "C1-C2-C3", "value_degrees": 114.4}
{"angle": "C2-C3-C4", "value_degrees": 110.8}
{"angle": "C2-C3-C8", "value_degrees": 112.8}
{"angle": "C4-C3-C8", "value_degrees": 110.4}
{"angle": "C3-C4-C5", "value_degrees": 112.3}
{"angle": "C4-C5-C6", "value_degrees": 110.8}
{"angle": "C5-C6-C7", "value_degrees": 110.6}
{"angle": "C6-C7-C8", "value_degrees": 111.6}
{"angle": "C7-C8-O9", "value_degrees": 112.1}
{"angle": "C7-C8-C3", "value_degrees": 110.9}
{"angle": "O9-C8-C3", "value_degrees": 107.1}
{"angle": "C8-O9-C10", "value_degrees": 113.4}